Conformers of O=C(Cc1nnns1)[C@H]1CO[C@@H]2CCCC[C@@H]21 (calculated, isolated molecules, atoms numbered as in the SMILES, hydrogens last, from a machine-learned potential, ±0.004 eV)

| conformer | shape | energy above the lowest (eV) |
| --- | --- | --- |
| 1 | O1-C2-C3-C4 -15°; C2-C3-C4-N5 -165°; O1-C2-C9-C10 -24°; O11 on C12 axial; C9 on C17 equatorial | 0.000 |
| 2 | O1-C2-C3-C4 15°; C2-C3-C4-N5 166°; O1-C2-C9-C10 -102°; O11 on C12 axial; C9 on C17 equatorial | 0.027 |
| 3 | O1-C2-C3-C4 -120°; C2-C3-C4-N5 -90°; O1-C2-C9-C10 -32°; O11 on C12 axial; C9 on C17 equatorial | 0.051 |
| 4 | O1-C2-C3-C4 -89°; C2-C3-C4-N5 -95°; O1-C2-C9-C10 -106°; O11 on C12 axial; C9 on C17 equatorial | 0.101 |